Computed conformers of CO[C@@H]1[C@@H](C)C[C@@H](B(O)O)N1CCl (isolated molecules, atoms numbered as in the SMILES, hydrogens last, ±0.004 eV)

conformer: shape, ΔE (eV)
1: C1-O2-C3-C4 -155°; C6-C7-B8-O9 -64°; C7-B8-O9-H25 -2°; C7-B8-O10-H26 1°; C7-N11-C12-Cl13 -58°; hydrogen bond O10-H···N11 2.19 Å, 0.000
2: C1-O2-C3-C4 -83°; C6-C7-B8-O9 -71°; C7-B8-O9-H25 -4°; C7-B8-O10-H26 10°; C7-N11-C12-Cl13 77°, 0.031
3: C1-O2-C3-C4 -79°; C6-C7-B8-O9 -144°; C7-B8-O9-H25 -176°; C7-B8-O10-H26 176°; C7-N11-C12-Cl13 89°, 0.185